## Deprotonation enthalpies of NC(=S)CF (computed, isolated molecules, 298.15 K, ±0.4 kcal/mol)

ion formed,atom,deprotonation enthalpy (kcal/mol)
[NH-]C(=S)CF,N,342.4